Isomers of C10H8ClN3O2 (computed, gas phase, 298.15 K, ±1.1 kJ/mol):

isomer: ΔH relative to the lowest isomer listed (kJ/mol)
- Cc1c(C#C/C=N\O)cnc(C(N)=O)c1Cl: 0
- Cc1c(C#C/C=N/O)cnc(C(N)=O)c1Cl: 3